# Tautomers, calculated (gas phase, 298.15 K, ±2 kJ/mol)

tautomer A	tautomer B	ΔH (A to B) (kJ/mol)	ΔG (A to B) (kJ/mol)	B at equilibrium (%)
CSC1C=C(O)N(N(C)C)C1	CSC1CC(=O)N(N(C)C)C1	-86.3	-89.6	>99
CSC1CC(=O)N(N=C(C)O)C1	CSC1CC(=O)N(NC(C)=O)C1	-13.0	-19.5	>99
CSC1C=C(O)N(NC(C)=O)C1	CSC1CC(=O)N(NC(C)=O)C1	-95.9	-98.3	>99
CSC1C=C(O)N(N=C(C)O)C1	CSC1CC(=O)N(NC(C)=O)C1	-115.2	-118.8	>99
C=C(O)NN1CC(SC)C=C1O	CSC1CC(=O)N(NC(C)=O)C1	-182.4	-187.5	>99